## Calculated conformers (isolated molecules, atoms numbered as in the SMILES, hydrogens last, ±0.1 kcal/mol)

### C=CCCO/C=C\c1ccc(C)cc1

conformer,shape,ΔE (kcal/mol)
1,C1-C2-C3-C4 -121°; C2-C3-C4-O5 -63°; C3-C4-O5-C6 178°; C4-O5-C6-C7 -176°; C6-C7-C8-C9 179°,0.00
2,C1-C2-C3-C4 -121°; C2-C3-C4-O5 -63°; C3-C4-O5-C6 -180°; C4-O5-C6-C7 -173°; C6-C7-C8-C9 175°,0.01
3,C1-C2-C3-C4 -120°; C2-C3-C4-O5 62°; C3-C4-O5-C6 176°; C4-O5-C6-C7 174°; C6-C7-C8-C9 -4°,0.04
4,C1-C2-C3-C4 -108°; C2-C3-C4-O5 61°; C3-C4-O5-C6 75°; C4-O5-C6-C7 -152°; C6-C7-C8-C9 -2°,0.05
5,C1-C2-C3-C4 -115°; C2-C3-C4-O5 -176°; C3-C4-O5-C6 179°; C4-O5-C6-C7 176°; C6-C7-C8-C9 2°,0.20

### C=CCO/C=C\C1CCC1

conformer,shape,ΔE (kcal/mol)
1,C1-C2-C3-O4 -3°; C2-C3-O4-C5 -78°; C3-O4-C5-C6 165°; C5-C6-C7-C8 -127°,0.00
2,C1-C2-C3-O4 -125°; C2-C3-O4-C5 70°; C3-O4-C5-C6 -177°; C5-C6-C7-C8 -128°,0.27
3,C1-C2-C3-O4 2°; C2-C3-O4-C5 -177°; C3-O4-C5-C6 -169°; C5-C6-C7-C8 132°,0.50
4,C1-C2-C3-O4 -127°; C2-C3-O4-C5 -177°; C3-O4-C5-C6 170°; C5-C6-C7-C8 -131°,0.82
5,C1-C2-C3-O4 1°; C2-C3-O4-C5 -177°; C3-O4-C5-C6 -179°; C5-C6-C7-C8 -68°,1.47

### C=CCO/C=C/CC

conformer,shape,ΔE (kcal/mol)
1,C1-C2-C3-O4 1°; C2-C3-O4-C5 180°; C3-O4-C5-C6 0°; C5-C6-C7-C8 -118°,0.00
2,C1-C2-C3-O4 -125°; C2-C3-O4-C5 -178°; C3-O4-C5-C6 -1°; C5-C6-C7-C8 -117°,0.12
3,C1-C2-C3-O4 2°; C2-C3-O4-C5 83°; C3-O4-C5-C6 -6°; C5-C6-C7-C8 120°,0.71
4,C1-C2-C3-O4 138°; C2-C3-O4-C5 -76°; C3-O4-C5-C6 -1°; C5-C6-C7-C8 -119°,0.81
5,C1-C2-C3-O4 -124°; C2-C3-O4-C5 -80°; C3-O4-C5-C6 0°; C5-C6-C7-C8 -119°,1.21

### C=CCO/C=C/CC(C)=O

conformer,shape,ΔE (kcal/mol)
1,C1-C2-C3-O4 0°; C2-C3-O4-C5 -179°; C3-O4-C5-C6 -1°; C5-C6-C7-C8 -127°; C6-C7-C8-C9 167°,0.00
2,C1-C2-C3-O4 0°; C2-C3-O4-C5 -178°; C3-O4-C5-C6 0°; C5-C6-C7-C8 116°; C6-C7-C8-C9 -86°,0.02
3,C1-C2-C3-O4 -126°; C2-C3-O4-C5 -180°; C3-O4-C5-C6 -1°; C5-C6-C7-C8 -115°; C6-C7-C8-C9 86°,0.09
4,C1-C2-C3-O4 -5°; C2-C3-O4-C5 -81°; C3-O4-C5-C6 5°; C5-C6-C7-C8 -117°; C6-C7-C8-C9 72°,0.61
5,C1-C2-C3-O4 136°; C2-C3-O4-C5 -76°; C3-O4-C5-C6 0°; C5-C6-C7-C8 113°; C6-C7-C8-C9 -86°,0.66